## Isomers, computed (isolated molecules, 298.15 K, ±1 kJ/mol)

### C6H10O4

{"isomer": "COC[C@H]1O[C@@H]1OC(C)=O", "relative_enthalpy_kj_per_mol": 0.0}
{"isomer": "COC[C@H]1O[C@H]1OC(C)=O", "relative_enthalpy_kj_per_mol": 1.1}

### C9H15O2P

{"isomer": "C=CCCC(=O)/C=C(\\O)P(C)C", "relative_enthalpy_kj_per_mol": 0.0}
{"isomer": "C=CCCC(=O)/C=C(/O)P(C)C", "relative_enthalpy_kj_per_mol": 48.0}

### C14H18S

{"isomer": "C(#C[C@H]1C[C@H]2SC[C@@H]3CC[C@@]32C1)C1CC1", "relative_enthalpy_kj_per_mol": 0.0}
{"isomer": "C(#C[C@H]1C[C@@H]2SC[C@H]3CC[C@]32C1)C1CC1", "relative_enthalpy_kj_per_mol": 0.1}
{"isomer": "C(#C[C@H]1C[C@H]2SC[C@H]3CC[C@@]32C1)C1CC1", "relative_enthalpy_kj_per_mol": 76.3}
{"isomer": "C(#C[C@H]1C[C@H]2SC[C@@H]3CC[C@]32C1)C1CC1", "relative_enthalpy_kj_per_mol": 255.7}

### C8H9BrN4O3

{"isomer": "O=[N+]([O-])CN/C=C\\n1ncc2c1C[C@H](Br)O2", "relative_enthalpy_kj_per_mol": 0.0}
{"isomer": "O=[N+]([O-])CN/C=C/n1ncc2c1C[C@H](Br)O2", "relative_enthalpy_kj_per_mol": 17.3}

### C6H9N3O2

{"isomer": "CN(/C=C/CC#N)C[N+](=O)[O-]", "relative_enthalpy_kj_per_mol": 0.0}
{"isomer": "CN(/C=C\\CC#N)C[N+](=O)[O-]", "relative_enthalpy_kj_per_mol": 18.7}

### C14H11N3

{"isomer": "C(=C\\n1ccnc1)/c1cccc2cnccc12", "relative_enthalpy_kj_per_mol": 0.0}
{"isomer": "C(=C/n1ccnc1)/c1cccc2cnccc12", "relative_enthalpy_kj_per_mol": 6.9}